Calculated geometry and vibrations (isolated molecules, Å, at the energy minimum):

O[C@@H](CCF)c1ccc(Cl)cc1, C9H10ClFO:

22
C9H10ClFO
O 0.730 -1.686 1.234
C -0.060 -1.121 0.192
C -1.469 -1.002 0.752
C -2.076 -2.346 1.067
F -2.258 -3.056 -0.118
C 0.476 0.215 -0.256
C 0.553 0.530 -1.610
C 1.026 1.769 -2.031
C 1.427 2.694 -1.078
Cl 2.026 4.236 -1.588
C 1.360 2.403 0.279
C 0.885 1.163 0.682
H 1.619 -1.815 0.897
H -0.083 -1.797 -0.669
H -1.431 -0.404 1.665
H -2.101 -0.479 0.034
H -1.423 -2.937 1.705
H -3.054 -2.240 1.535
H 0.242 -0.198 -2.347
H 1.091 2.013 -3.080
H 1.677 3.139 1.002
H 0.841 0.920 1.735

Vibrational wavenumbers, cm⁻¹: 34, 46, 65, 117, 168, 184, 254, 269, 314, 334, 378, 415, 432, 504, 528, 554, 641, 704, 735, 795, 842, 847, 882, 918, 968, 987, 1007, 1035, 1070, 1092, 1119, 1120, 1138, 1193, 1214, 1231, 1270, 1303, 1318, 1321, 1354, 1390, 1425, 1431, 1446, 1463, 1522, 1530, 1623, 1647, 3030, 3049, 3073, 3104, 3135, 3177, 3191, 3212, 3213, 3839
Zero-point energy: 108.9 kcal/mol
Entropy at 298.15 K (vibrations below 60 cm^-1 counted as 60): 450.6 J/(mol K)
Rotational constants (GHz): 2.467, 0.309, 0.294

O[C@@H](CCF)c1ccncc1, C8H10FNO:

21
C8H10FNO
O 0.479 0.469 -1.964
C 0.175 -0.369 -0.857
C 1.510 -0.779 -0.254
C 2.351 -1.582 -1.214
F 1.702 -2.779 -1.506
C -0.682 0.329 0.169
C -1.563 -0.391 0.970
C -2.308 0.283 1.929
N -2.237 1.600 2.135
C -1.389 2.282 1.360
C -0.598 1.702 0.375
H -0.341 0.682 -2.415
H -0.346 -1.268 -1.198
H 2.055 0.125 0.027
H 1.334 -1.359 0.653
H 3.316 -1.833 -0.777
H 2.496 -1.051 -2.151
H -1.674 -1.460 0.848
H -3.002 -0.258 2.559
H -1.343 3.349 1.536
H 0.065 2.308 -0.226

Vibrational wavenumbers, cm⁻¹: 32, 53, 96, 124, 220, 246, 278, 300, 367, 383, 446, 538, 562, 634, 676, 759, 789, 830, 888, 895, 920, 984, 1007, 1008, 1013, 1069, 1087, 1094, 1104, 1142, 1214, 1229, 1243, 1262, 1277, 1318, 1334, 1359, 1401, 1425, 1430, 1446, 1465, 1521, 1530, 1612, 1648, 3032, 3050, 3074, 3104, 3136, 3171, 3174, 3188, 3207, 3841
Zero-point energy: 107.6 kcal/mol
Entropy at 298.15 K (vibrations below 60 cm^-1 counted as 60): 420.4 J/(mol K)
Rotational constants (GHz): 2.658, 0.566, 0.511

O[C@@H](CCl)C[C@H]1CO1, C5H9ClO2:

17
C5H9ClO2
O 1.828 0.140 0.357
C 0.892 -0.015 -0.694
C 1.447 -1.146 -1.538
Cl 0.543 -1.310 -3.066
C -0.500 -0.315 -0.157
C -1.080 0.876 0.547
C -1.699 0.775 1.865
O -0.373 1.301 1.731
H 1.380 0.579 1.088
H 0.856 0.891 -1.311
H 2.482 -0.942 -1.790
H 1.379 -2.093 -1.009
H -0.430 -1.160 0.532
H -1.158 -0.596 -0.981
H -1.372 1.707 -0.085
H -1.756 -0.195 2.342
H -2.438 1.503 2.170

Vibrational wavenumbers, cm⁻¹: 58, 100, 122, 183, 209, 350, 378, 404, 465, 485, 526, 780, 792, 848, 875, 921, 958, 1014, 1077, 1100, 1108, 1138, 1164, 1181, 1210, 1265, 1280, 1291, 1317, 1332, 1385, 1450, 1472, 1476, 1494, 1534, 2999, 3044, 3097, 3101, 3120, 3140, 3167, 3218, 3766
Zero-point energy: 87.8 kcal/mol
Entropy at 298.15 K (vibrations below 60 cm^-1 counted as 60): 386.1 J/(mol K)
Rotational constants (GHz): 3.806, 0.810, 0.702

OC(CCl)CCl, C3H6Cl2O:

12
C3H6Cl2O
O -0.961 1.135 -0.867
C -0.522 0.239 0.131
C -0.450 -1.161 -0.456
Cl -0.118 -2.372 0.810
C 0.774 0.702 0.767
Cl 2.063 0.847 -0.468
H -0.210 1.319 -1.441
H -1.284 0.251 0.912
H -1.404 -1.412 -0.908
H 0.342 -1.236 -1.196
H 1.124 -0.001 1.516
H 0.647 1.689 1.199

Vibrational wavenumbers, cm⁻¹: 63, 172, 210, 228, 376, 402, 409, 564, 725, 789, 849, 910, 986, 1090, 1128, 1160, 1237, 1252, 1312, 1329, 1393, 1426, 1478, 1489, 3071, 3102, 3109, 3171, 3178, 3782
Zero-point energy: 57.7 kcal/mol
Entropy at 298.15 K (vibrations below 60 cm^-1 counted as 60): 353.4 J/(mol K)
Rotational constants (GHz): 3.213, 1.397, 1.110

O[C@@H](CCl)c1ccc(C(F)(F)F)cc1, C9H8ClF3O:

22
C9H8ClF3O
O 1.282 2.645 0.737
C -0.009 2.079 0.772
C -0.929 2.754 -0.235
Cl -1.080 4.497 0.141
C 0.094 0.617 0.425
C -0.839 -0.285 0.932
C -0.790 -1.626 0.576
C 0.203 -2.068 -0.292
C 0.229 -3.505 -0.717
F -0.562 -3.718 -1.780
F -0.198 -4.322 0.251
F 1.457 -3.903 -1.064
C 1.141 -1.177 -0.800
C 1.086 0.164 -0.442
H 1.182 3.596 0.850
H -0.449 2.184 1.769
H -0.517 2.675 -1.237
H -1.928 2.329 -0.202
H -1.601 0.060 1.619
H -1.508 -2.325 0.978
H 1.915 -1.530 -1.465
H 1.821 0.860 -0.816

Vibrational wavenumbers, cm⁻¹: 10, 31, 47, 91, 131, 163, 214, 234, 258, 320, 391, 404, 410, 411, 446, 517, 526, 585, 610, 642, 654, 736, 760, 791, 837, 857, 871, 894, 978, 999, 1037, 1042, 1091, 1118, 1134, 1178, 1198, 1201, 1209, 1223, 1253, 1283, 1338, 1348, 1358, 1378, 1428, 1450, 1475, 1561, 1632, 1670, 3018, 3093, 3164, 3177, 3206, 3210, 3220, 3798
Zero-point energy: 99.1 kcal/mol
Entropy at 298.15 K (vibrations below 60 cm^-1 counted as 60): 476.2 J/(mol K)
Rotational constants (GHz): 1.871, 0.219, 0.213

O[C@@H](CF)C[SiH3], C3H9FOSi:

15
C3H9FOSi
O -0.596 -1.217 0.760
C -0.221 0.146 0.633
C 0.676 0.545 1.776
F -0.014 0.365 2.973
C 0.479 0.301 -0.704
Si -0.513 -0.435 -2.121
H -0.998 -1.333 1.624
H -1.116 0.779 0.658
H 1.560 -0.091 1.806
H 0.963 1.594 1.709
H 0.652 1.360 -0.908
H 1.457 -0.186 -0.666
H -0.439 -1.904 -2.146
H -1.922 -0.008 -2.003
H 0.031 0.084 -3.393

Vibrational wavenumbers, cm⁻¹: 70, 118, 138, 175, 254, 336, 395, 452, 500, 540, 650, 759, 840, 903, 947, 962, 975, 1011, 1042, 1098, 1138, 1187, 1229, 1275, 1306, 1363, 1413, 1434, 1463, 1503, 2244, 2250, 2282, 3006, 3035, 3061, 3091, 3126, 3829
Zero-point energy: 73.5 kcal/mol
Entropy at 298.15 K (vibrations below 60 cm^-1 counted as 60): 367.8 J/(mol K)
Rotational constants (GHz): 7.670, 1.260, 1.145